## Proton affinities of C#CC(C=C)NC(=O)c1ccccc1 (computed, gas phase, 298.15 K, machine-learned potential, ±0.6 kcal/mol)

| ion formed | atom | proton affinity (kcal/mol) |
| --- | --- | --- |
| C#CC(C=C)NC(=[OH+])c1ccccc1 | O | 217.3 |